Conformers, computed (isolated molecules, atoms numbered as in the SMILES, hydrogens last, machine-learned potential, ±0.004 eV)

C[S@](=O)c1cc(C(F)F)no1

{"conformer": "1", "shape": "C1-S2-C4-C5 120°; C5-C6-C7-F8 59°", "relative_energy_ev": 0.000}
{"conformer": "2", "shape": "C1-S2-C4-C5 -135°; C5-C6-C7-F8 62°", "relative_energy_ev": 0.065}

16
C[S@](=O)c1cc(C(F)F)no1 conformer 1, 0.000 eV
C -0.168 2.988 -0.157
S -0.092 1.852 -1.548
O -1.468 1.634 -2.031
C 0.281 0.415 -0.562
C -0.422 -0.732 -0.429
C 0.423 -1.505 0.412
C 0.216 -2.886 0.934
F 0.092 -3.750 -0.102
F -0.939 -2.941 1.639
N 1.522 -0.878 0.741
O 1.443 0.362 0.114
H 0.803 3.003 0.336
H -0.400 3.965 -0.572
H -0.954 2.658 0.518
H -1.374 -0.975 -0.862
H 1.038 -3.208 1.569

16
C[S@](=O)c1cc(C(F)F)no1 conformer 2, 0.065 eV
C 1.038 -0.865 2.698
S 0.642 -1.900 1.283
O 1.902 -2.513 0.829
C 0.252 -0.544 0.189
C -0.790 -0.396 -0.663
C -0.494 0.834 -1.308
C -1.271 1.556 -2.355
F -2.483 1.908 -1.861
F -1.495 0.732 -3.406
N 0.624 1.361 -0.881
O 1.108 0.490 0.078
H 1.863 -0.208 2.436
H 0.154 -0.301 2.988
H 1.331 -1.549 3.491
H -1.625 -1.054 -0.817
H -0.756 2.448 -2.703

C[S@](=O)c1cc(C=O)no1

{"conformer": "1", "shape": "C1-S2-C4-C5 120°; C5-C6-C7-O8 -1°", "relative_energy_ev": 0.000}
{"conformer": "2", "shape": "C1-S2-C4-C5 -135°; C5-C6-C7-O8 1°", "relative_energy_ev": 0.058}
{"conformer": "3", "shape": "C1-S2-C4-C5 41°; C5-C6-C7-O8 -1°", "relative_energy_ev": 0.112}
{"conformer": "4", "shape": "C1-S2-C4-C5 121°; C5-C6-C7-O8 -179°", "relative_energy_ev": 0.174}

15
C[S@](=O)c1cc(C=O)no1 conformer 1, 0.000 eV
C 1.040 1.995 -1.647
S -0.628 1.890 -0.985
O -0.700 2.758 0.204
C -0.439 0.239 -0.340
C -0.553 -0.204 0.932
C -0.385 -1.608 0.778
C -0.401 -2.665 1.812
O -0.559 -2.419 2.982
N -0.196 -1.959 -0.472
O -0.233 -0.779 -1.199
H 1.743 1.915 -0.822
H 1.120 2.965 -2.131
H 1.180 1.195 -2.372
H -0.729 0.365 1.825
H -0.261 -3.689 1.435

15
C[S@](=O)c1cc(C=O)no1 conformer 2, 0.058 eV
C -1.082 -2.541 -0.470
S 0.408 -2.105 0.436
O 0.176 -2.468 1.844
C 0.196 -0.342 0.267
C 1.098 0.610 -0.070
C 0.349 1.812 0.046
C 0.778 3.204 -0.198
O 1.895 3.476 -0.567
N -0.887 1.586 0.425
O -0.996 0.219 0.568
H -1.124 -3.627 -0.468
H -1.008 -2.165 -1.489
H -1.942 -2.123 0.046
H 2.129 0.493 -0.348
H 0.009 3.969 -0.022

15
C[S@](=O)c1cc(C=O)no1 conformer 3, 0.112 eV
C 2.108 1.256 -0.983
S 0.657 2.169 -0.447
O 0.980 2.757 0.865
C -0.343 0.712 -0.158
C -0.128 -0.512 0.386
C -1.427 -1.082 0.402
C -1.846 -2.417 0.875
O -1.057 -3.223 1.304
N -2.333 -0.266 -0.088
O -1.654 0.875 -0.444
H 2.869 2.006 -1.186
H 2.438 0.602 -0.180
H 1.874 0.696 -1.885
H 0.786 -0.953 0.735
H -2.923 -2.621 0.805

15
C[S@](=O)c1cc(C=O)no1 conformer 4, 0.174 eV
C -2.370 1.464 -0.099
S -2.147 -0.203 0.535
O -2.005 -0.119 2.000
C -0.481 -0.379 -0.073
C 0.656 -0.634 0.615
C 1.630 -0.723 -0.418
C 3.084 -0.976 -0.245
O 3.876 -1.019 -1.150
N 1.111 -0.544 -1.611
O -0.243 -0.327 -1.394
H -2.277 1.440 -1.184
H -3.372 1.770 0.191
H -1.622 2.111 0.352
H 0.766 -0.736 1.679
H 3.394 -1.123 0.803

C[S@](=O)c1cc(CN)on1

{"conformer": "1", "shape": "C1-S2-C4-C5 121°; C5-C6-C7-N8 110°; C6-C7-N8-H17 60°", "relative_energy_ev": 0.000}
{"conformer": "2", "shape": "C1-S2-C4-C5 122°; C5-C6-C7-N8 -113°; C6-C7-N8-H17 58°", "relative_energy_ev": 0.002}
{"conformer": "3", "shape": "C1-S2-C4-C5 131°; C5-C6-C7-N8 -1°; C6-C7-N8-H17 -60°", "relative_energy_ev": 0.008}
{"conformer": "4", "shape": "C1-S2-C4-C5 136°; C5-C6-C7-N8 -12°; C6-C7-N8-H17 170°", "relative_energy_ev": 0.020}
{"conformer": "5", "shape": "C1-S2-C4-C5 125°; C5-C6-C7-N8 15°; C6-C7-N8-H17 -170°", "relative_energy_ev": 0.020}

18
C[S@](=O)c1cc(CN)on1 conformer 1, 0.000 eV
C 2.200 -2.661 -0.210
S 2.499 -0.948 -0.661
O 3.241 -0.312 0.448
C 0.802 -0.423 -0.454
C 0.368 0.590 0.436
C -0.965 0.662 0.188
C -2.069 1.522 0.710
N -2.605 2.482 -0.248
O -1.305 -0.226 -0.768
N -0.166 -0.915 -1.180
H 3.157 -3.172 -0.278
H 1.820 -2.688 0.808
H 1.484 -3.081 -0.913
H 0.967 1.146 1.132
H -2.885 0.884 1.048
H -1.696 2.059 1.579
H -2.979 1.997 -1.053
H -1.868 3.085 -0.587

18
C[S@](=O)c1cc(CN)on1 conformer 2, 0.002 eV
C -3.268 -0.580 0.073
S -2.204 -1.338 -1.159
O -1.836 -2.685 -0.675
C -0.785 -0.308 -0.804
C 0.488 -0.790 -0.411
C 1.227 0.345 -0.316
C 2.637 0.633 0.085
N 2.784 1.397 1.317
O 0.470 1.416 -0.629
N -0.820 0.991 -0.940
H -4.234 -1.073 0.003
H -3.354 0.480 -0.156
H -2.824 -0.738 1.053
H 0.772 -1.810 -0.231
H 3.128 1.181 -0.719
H 3.157 -0.317 0.192
H 2.346 0.908 2.086
H 2.316 2.289 1.231

18
C[S@](=O)c1cc(CN)on1 conformer 3, 0.008 eV
C 3.002 1.372 -0.973
S 2.661 -0.262 -0.313
O 2.464 -1.187 -1.450
C 1.016 0.126 0.271
C -0.133 -0.661 0.005
C -1.104 -0.020 0.705
C -2.567 -0.271 0.894
N -3.092 -1.417 0.178
O -0.591 1.051 1.339
N 0.773 1.141 1.056
H 2.922 2.091 -0.159
H 2.281 1.584 -1.759
H 4.013 1.344 -1.370
H -0.192 -1.534 -0.615
H -2.762 -0.399 1.959
H -3.115 0.620 0.587
H -2.954 -1.313 -0.818
H -2.624 -2.266 0.461

18
C[S@](=O)c1cc(CN)on1 conformer 4, 0.020 eV
C -0.664 3.175 -1.268
S -1.709 1.717 -1.316
O -2.628 1.771 -0.160
C -0.420 0.566 -0.853
C -0.574 -0.475 0.098
C 0.629 -1.099 0.050
C 1.200 -2.263 0.784
N 0.335 -2.598 1.906
O 1.437 -0.499 -0.843
N 0.755 0.570 -1.424
H 0.154 3.034 -1.971
H -0.293 3.299 -0.254
H -1.289 4.016 -1.558
H -1.429 -0.700 0.705
H 1.237 -3.118 0.108
H 2.234 -2.023 1.052
H 0.617 -3.477 2.315
H 0.408 -1.895 2.629

C[S@](=O)c1cc(S(C)(=O)=O)on1

{"conformer": "1", "shape": "C1-S2-C4-C5 114°; C5-C6-S7-C8 118°", "relative_energy_ev": 0.000}
{"conformer": "2", "shape": "C1-S2-C4-C5 135°; C5-C6-S7-C8 -115°", "relative_energy_ev": 0.008}

19
C[S@](=O)c1cc(S(C)(=O)=O)on1 conformer 1, 0.000 eV
C 1.701 2.305 -2.402
S 1.035 0.683 -2.797
O -0.293 0.878 -3.413
C 0.693 0.238 -1.094
C -0.604 0.037 -0.552
C -0.321 -0.307 0.727
S -1.392 -0.676 2.081
C -0.972 -2.345 2.450
O -1.005 0.143 3.183
O -2.713 -0.626 1.542
O 1.005 -0.329 0.953
N 1.649 0.016 -0.230
H 2.578 2.171 -1.771
H 1.971 2.767 -3.348
H 0.931 2.883 -1.896
H -1.556 0.141 -1.036
H -1.584 -2.621 3.306
H 0.083 -2.389 2.706
H -1.207 -2.968 1.591

19
C[S@](=O)c1cc(S(C)(=O)=O)on1 conformer 2, 0.008 eV
C -2.263 0.401 -2.821
S -2.576 -0.800 -1.524
O -3.488 -0.188 -0.538
C -0.945 -0.682 -0.787
C -0.703 -0.588 0.609
C 0.650 -0.588 0.660
S 1.744 -0.513 2.045
C 2.549 1.033 1.802
O 0.896 -0.431 3.190
O 2.707 -1.553 1.901
O 1.192 -0.673 -0.566
N 0.156 -0.729 -1.493
H -1.426 0.050 -3.422
H -3.171 0.456 -3.415
H -2.044 1.360 -2.358
H -1.413 -0.521 1.412
H 3.265 1.126 2.616
H 1.810 1.828 1.847
H 3.062 1.011 0.844

CSc1cc(-c2ccc(C)cc2)no1

{"conformer": "1", "shape": "C1-S2-C3-C4 -180°; C4-C5-C6-C7 177°", "relative_energy_ev": 0.000}
{"conformer": "2", "shape": "C1-S2-C3-C4 -149°; C4-C5-C6-C7 -166°", "relative_energy_ev": 0.001}
{"conformer": "3", "shape": "C1-S2-C3-C4 0°; C4-C5-C6-C7 -173°", "relative_energy_ev": 0.005}

CSc1cc(-c2ccc(Cl)cc2)on1

{"conformer": "1", "shape": "C1-S2-C3-C4 -179°; C4-C5-C6-C7 0°", "relative_energy_ev": 0.000}
{"conformer": "2", "shape": "C1-S2-C3-C4 -80°; C4-C5-C6-C7 -175°", "relative_energy_ev": 0.148}